**Calculated reaction energies (gas phase, 298.15 K, ±2 kJ/mol)**

reaction,type,ΔH (kJ/mol),ΔG (kJ/mol)
CCCC(=N)N + chlorine (ClCl) ⇌ N=C(N)CCCCl + hydrogen chloride (Cl),chlorination of a saturated carbon,-123,-120
CCCC(=N)N + methane (C) ⇌ butane (CCCC) + N=CN,exchange of groups with methane,30,23
CCCC(=N)N + methane (C) ⇌ ethane (CC) + CCC(=N)N,exchange of groups with methane,13,9
CCCC(=N)N + chlorine (ClCl) ⇌ CC(Cl)CC(=N)N + hydrogen chloride (Cl),chlorination of a saturated carbon,-131,-128
CCCC(=N)N + hydrogen ([H][H]) ⇌ CCCC(N)N,hydrogenation of the C=N bond,-49,-14
O=C1OC(Br)CC1O + ammonia (N) ⇌ NC1CC(O)C(=O)O1 + hydrogen bromide (Br),exchange of bromine for amino,-18,-15
O=C1OC(Br)CC1O + chlorine (ClCl) ⇌ O=C1OC(Cl)(Br)CC1O + hydrogen chloride (Cl),chlorination of a saturated carbon,-105,-102
O=C1OC(Br)CC1O ⇌ O=C1CC(Br)OC1=O + hydrogen ([H][H]),loss of hydrogen from the alcohol,102,65
O=C1OC(Br)CC1O + hydrogen chloride (Cl) ⇌ O=C1OC(Cl)CC1O + hydrogen bromide (Br),exchange of bromine for chlorine,5,5
O=C1OC(Br)CC1O + chlorine (ClCl) ⇌ O=C1OC(Br)C(Cl)C1O + hydrogen chloride (Cl),chlorination of a saturated carbon,-103,-100
O=C1OC(Br)CC1O ⇌ O=C1OC=CC1O + hydrogen bromide (Br),loss of hydrogen bromide,79,34
O=C1OC(Br)CC1O ⇌ O=C1C=CC(Br)O1 + water (O),loss of water,31,-16
CS(=O)CP(=O)(O)O + chlorine (ClCl) ⇌ CS(=O)C(Cl)P(=O)(O)O + hydrogen chloride (Cl),chlorination of a saturated carbon,-96,-94
CS(=O)CP(=O)(O)O + chlorine (ClCl) ⇌ O=S(CCl)CP(=O)(O)O + hydrogen chloride (Cl),chlorination of a saturated carbon,-97,-95
CON(Cl)C(=O)O + methylamine (CN) ⇌ CNC(=O)N(Cl)OC + water (O),condensation of the acid with methylamine,-47,-46
CON(Cl)C(=O)O + water (O) ⇌ CONCl + O=C(O)O,hydrolysis of the C(=O)-N bond,-27,-32
CON(Cl)C(=O)O + chlorine (ClCl) ⇌ O=C(O)N(Cl)OCCl + hydrogen chloride (Cl),chlorination of a saturated carbon,-119,-117
CON(Cl)C(=O)O + methanol (CO) ⇌ COC(=O)N(Cl)OC + water (O),esterification with methanol,-20,-16
C=CCC(C)(C)S + water (O) ⇌ CC(C)(S)CCCO,addition of water to the C=C bond,-32,14
C=CCC(C)(C)S + methane (C) ⇌ C=CCC(C)S + ethane (CC),exchange of groups with methane,21,15
C=CCC(C)(C)S + hydrogen bromide (Br) ⇌ CC(C)(S)CCCBr,addition of hydrogen bromide to the C=C bond,-70,-25
C=CCC(C)(C)S + chlorine (ClCl) ⇌ C=CC(Cl)C(C)(C)S + hydrogen chloride (Cl),chlorination of a saturated carbon,-125,-122
C=CCC(C)(C)S + hydrogen chloride (Cl) ⇌ CC(C)(S)CCCCl,addition of hydrogen chloride to the C=C bond,-60,-16
C=CCC(C)(C)S + methane (C) ⇌ propene (C=CC) + CC(C)(C)S,exchange of groups with methane,10,1
C=CCC(C)(C)S + hydrogen ([H][H]) ⇌ CCCC(C)(C)S,hydrogenation of the C=C bond,-123,-87
C=CCC(C)(C)S + water (O) ⇌ CC(O)CC(C)(C)S,addition of water to the C=C bond,-52,-3
COCSCBr + chlorine (ClCl) ⇌ COCSC(Cl)Br + hydrogen chloride (Cl),chlorination of a saturated carbon,-98,-96
COCSCBr + hydrogen chloride (Cl) ⇌ COCSCCl + hydrogen bromide (Br),exchange of bromine for chlorine,10,10
COCSCBr + hydrogen peroxide (OO) ⇌ COCS(=O)CBr + water (O),oxidation of the sulfur atom with hydrogen peroxide,-198,-192
COCSCBr + chlorine (ClCl) ⇌ COC(Cl)SCBr + hydrogen chloride (Cl),chlorination of a saturated carbon,-123,-120
COCSCBr + ammonia (N) ⇌ COCSCN + hydrogen bromide (Br),exchange of bromine for amino,16,17
[N-]=[N+]=CCc1ccco1 + chlorine (ClCl) ⇌ [N-]=[N+]=CC(Cl)c1ccco1 + hydrogen chloride (Cl),chlorination of a saturated carbon,-120,-118
[N-]=[N+]=CCc1ccco1 + water (O) ⇌ 2-(2-hydroxyethyl)furan (OCCc1ccco1) + nitrogen (N#N),exchange of diazo nitrogen for water,-249,-245
[N-]=[N+]=CCc1ccco1 + nitric acid (O[N+](=O)[O-]) ⇌ [N-]=[N+]=CCc1cc([N+](=O)[O-])co1 + water (O),nitration of the aromatic ring with nitric acid,-114,-108
[N-]=[N+]=CCc1ccco1 + nitric acid (O[N+](=O)[O-]) ⇌ [N-]=[N+]=CCc1ccc([N+](=O)[O-])o1 + water (O),nitration of the aromatic ring with nitric acid,-108,-102
[N-]=[N+]=CCc1ccco1 + chlorine (ClCl) ⇌ [N-]=[N+]=CCc1ccc(Cl)o1 + hydrogen chloride (Cl),chlorination of the aromatic ring,-111,-109
[N-]=[N+]=CCc1ccco1 + chlorine (ClCl) ⇌ [N-]=[N+]=CCc1cc(Cl)co1 + hydrogen chloride (Cl),chlorination of the aromatic ring,-109,-107
[N-]=[N+]=CCc1ccco1 + methane (C) ⇌ diazomethane (C=[N+]=[N-]) + 2-ethylfuran (CCc1ccco1),exchange of groups with methane,7,1
[N-]=[N+]=CCc1ccco1 + methane (C) ⇌ CC=[N+]=[N-] + 2-methylfuran (Cc1ccco1),exchange of groups with methane,6,-5
CC1CCCC(Br)C1 + chlorine (ClCl) ⇌ CC1CCCC(Br)C1Cl + hydrogen chloride (Cl),chlorination of a saturated carbon,-127,-123
CC1CCCC(Br)C1 ⇌ CC1CC=CCC1 + hydrogen bromide (Br),loss of hydrogen bromide,77,31
CC1CCCC(Br)C1 + hydrogen chloride (Cl) ⇌ CC1CCCC(Cl)C1 + hydrogen bromide (Br),exchange of bromine for chlorine,8,8
CC1CCCC(Br)C1 + chlorine (ClCl) ⇌ CC1CC(Cl)CC(Br)C1 + hydrogen chloride (Cl),chlorination of a saturated carbon,-131,-128
CC1CCCC(Br)C1 ⇌ CC1C=CCCC1 + hydrogen bromide (Br),loss of hydrogen bromide,79,33
CC1CCCC(Br)C1 + ammonia (N) ⇌ CC1CCCC(N)C1 + hydrogen bromide (Br),exchange of bromine for amino,24,27